Deprotonation enthalpies, computed (gas phase, 298.15 K, ±1.9 kJ/mol)

CCC(O)C#N

ion formed: atom; deprotonation enthalpy (kJ/mol)
CCC([O-])C#N: O; 1488.2
CC[C-](O)C#N: C; 1570.6

Cc1ccc(CCO)o1

Cc1ccc(CC[O-])o1: O; 1562.2